Reaction enthalpies from bond strengths (calculated, isolated molecules, 298.15 K, bond dissociation enthalpies in kJ/mol, machine-learned potential, ±2 kJ/mol):

O=CC(S)C=CC(F)F + [H][H] → O=CCC=CC(F)F + S; broken C-S in O=CC(S)C=CC(F)F 228, H-H in [H][H] 435; formed C-H in O=CCC=CC(F)F 339, S-H in S 380; ΔH 663 - 719 = -56 kJ/mol

CC(=O)ONC(N)=O + Br → NBr + CC(=O)ONC=O; broken N-C in CC(=O)ONC(N)=O 411, Br-H in Br 365; formed N-Br in NBr 218, C-H in CC(=O)ONC=O 390; ΔH 776 - 608 = 168 kJ/mol

N#CC1CC(=O)OC1=O + Br → N#CC1(Br)CC(=O)OC1=O + [H][H]; broken C-H in N#CC1CC(=O)OC1=O 365, Br-H in Br 365; formed C-Br in N#CC1(Br)CC(=O)OC1=O 209, H-H in [H][H] 435; ΔH 730 - 644 = 86 kJ/mol

NC(=O)CC(=O)Cl + CCl → C + NC(=O)C(Cl)C(=O)Cl; broken H-C in NC(=O)CC(=O)Cl 387, C-Cl in CCl 350; formed H-C in C 438, C-Cl in NC(=O)C(Cl)C(=O)Cl 291; ΔH 737 - 729 = 8 kJ/mol